Calculated reaction energies (isolated molecules, 298.15 K, ±2 kJ/mol)

reaction	type	ΔH (kJ/mol)	ΔG (kJ/mol)
COCC1C=C1 + bromine, BrBr ⇌ COCC1C(Br)C1Br	addition of bromine to the C=C bond	-203.4	-154.9
COCC1C=C1 + water, O ⇌ COCC1CC1O	addition of water to the C=C bond	-146.5	-96.0
COCC1C=C1 + chlorine, ClCl ⇌ COC(Cl)C1C=C1 + hydrogen chloride, Cl	chlorination of a saturated carbon	-148.9	-146.2
COCC1C=C1 + hydrogen, [H][H] ⇌ methoxymethylcyclopropane, COCC1CC1	hydrogenation of the C=C bond	-228.1	-189.2
COCC1C=C1 + hydrogen chloride, Cl ⇌ COCC1CC1Cl	addition of hydrogen chloride to the C=C bond	-162.3	-115.6
COCC1C=C1 + chlorine, ClCl ⇌ COCC1(Cl)C=C1 + hydrogen chloride, Cl	chlorination of a saturated carbon	-143.9	-141.0
COCC1C=C1 + hydrogen bromide, Br ⇌ COCC1CC1Br	addition of hydrogen bromide to the C=C bond	-169.5	-122.8
COCC1C=C1 + methane, C ⇌ CC1C=C1 + dimethyl ether, COC	exchange of groups with methane	22.4	17.0